# Geometry, calculated (isolated molecules, Å, at the energy minimum)

## CN(C)[C@@H](S)N[C@@H]1C[C@H]2CCO[C@H]2[C@@H](N(C)N(C)C)C1, C14H30N4OS

Rotational constants (GHz): 0.420, 0.210, 0.168

50
CN(C)[C@@H](S)N[C@@H]1C[C@H]2CCO[C@H]2[C@@H](N(C)N(C)C)C1
H -1.7999 -4.0037 -0.6716
H 1.1953 -0.6991 1.5482
H 3.3877 1.7424 -0.9055
C 1.1081 3.2742 -1.5091
C -1.5116 -0.8960 1.7784
H -2.8133 -2.2929 -2.6683
C -1.8312 0.5828 1.5550
H -2.8802 2.1369 2.6397
C 0.8815 -3.5481 -2.6043
H 0.4196 -3.6523 -3.5949
C -0.5718 1.4030 1.2746
N 1.2897 2.9494 -0.1031
H -0.7112 0.9629 4.3610
C -1.0666 -4.2939 -1.4192
O 0.0612 1.4876 2.5465
C 0.6711 -0.6605 0.5914
H 3.2741 3.7136 0.0904
H -2.4392 -1.4674 1.8448
H 0.1832 -1.2516 -1.9626
H 1.9512 4.8419 0.4230
H 1.3761 -4.4840 -2.3509
H -0.8521 2.4058 0.9392
H -2.5721 0.7092 0.7628
H 1.3211 -1.1156 -0.1540
H 3.0200 0.1250 -0.3381
C 0.3793 0.7965 0.2523
H 2.1610 0.7762 -1.7492
H 0.3936 2.5880 -1.9615
H -0.5559 -5.1959 -1.0865
H 1.6359 -2.7632 -2.6535
H 2.0374 3.2487 -2.0939
C -0.6524 -1.9253 -1.7326
C -0.6194 -1.4794 0.6936
C 2.2701 3.8054 0.5308
H -0.9916 -1.0017 2.7331
H 2.3213 3.5490 1.5849
H -0.9821 2.6502 3.9037
H -2.8975 0.5796 3.4693
N 1.6088 1.5814 0.1644
N -1.3966 -1.5633 -0.5522
H -1.5853 -4.5166 -2.3612
H -0.3485 -2.5006 0.9629
C 2.5829 1.0240 -0.7636
C -2.2928 1.2450 2.8544
H -1.8888 -0.7000 -0.7349
N -0.0884 -3.2320 -1.5749
S -1.7591 -1.6611 -3.1994
H -0.1556 0.8219 -0.7165
C -0.9628 1.6237 3.5318
H 0.6959 4.2798 -1.5747

## CN(C)[C@@H](S)N[C@H]1C[C@@H]2CCO[C@@H]2[C@@H](N(C)N(C)C)C1, C14H30N4OS

Rotational constants (GHz): 0.519, 0.163, 0.141

50
CN(C)[C@@H](S)N[C@H]1C[C@@H]2CCO[C@@H]2[C@@H](N(C)N(C)C)C1
C -1.1582 -0.4062 0.6649
H 2.8319 0.9138 -2.4527
N 3.7365 0.8549 -0.6281
H 0.9925 1.8833 -1.6916
H -1.7589 2.2593 2.2796
H 1.3780 0.4690 0.2823
H 0.4131 -1.8286 0.3861
H -4.7132 -1.9589 -0.6259
H -0.6762 0.0875 1.5158
C -4.2249 -1.5630 0.2633
H 4.8926 2.5262 -0.1853
H 2.3093 -1.5006 -0.9197
N -2.0037 -1.4424 1.2530
H 5.6428 1.4537 -1.3740
C 0.9561 0.0043 -0.6189
C -0.0678 -1.0367 -0.1932
H -3.2551 -3.8044 1.4112
H -4.7998 -1.8892 1.1402
C -2.8214 -3.4888 0.4516
H -0.5139 -1.4989 -1.0772
H -4.2476 -0.4776 0.2225
C 4.2646 0.0126 0.4276
H 0.1822 2.2915 0.9791
S 4.2390 -1.0274 -2.6582
C 3.1389 0.1547 -1.7358
H 4.5375 0.6428 1.2727
O -2.7566 1.4537 0.6497
H 5.3100 -0.2270 -2.7090
H -1.5213 2.2307 -1.5244
H -0.0076 0.6239 -2.4051
C -1.8899 0.6582 -0.1555
H 3.5042 -0.6903 0.7629
C -0.6841 2.6191 0.4048
H -3.3834 -0.2613 2.4079
H -1.8871 -0.7715 3.2068
H -0.4976 3.6406 0.0797
H 4.2623 2.4711 -1.8352
C -2.6585 -1.0744 2.5000
H -2.5020 0.1582 -0.9056
C -1.9732 2.5000 1.2355
H 5.1474 -0.5560 0.1124
H -1.7930 -3.8352 0.4016
C 4.6854 1.8714 -1.0302
H -3.3964 -3.9529 -0.3498
C 0.2855 1.0843 -1.4580
H -2.5756 3.4062 1.2100
N 2.0035 -0.6599 -1.3945
N -2.8483 -2.0480 0.2732
C -0.9422 1.6800 -0.7800
H -3.1555 -1.9515 2.9136

## CN(C)[C@@H](SC1CC1)[C@@H](N)N(N)[C@@]1(C(=O)O)NCN[C@@]1(C#N)NO, C12H24N8O3S

Rotational constants (GHz): 0.353, 0.178, 0.152

48
CN(C)[C@@H](SC1CC1)[C@@H](N)N(N)[C@@]1(C(=O)O)NCN[C@@]1(C#N)NO
H 3.5872 0.5791 2.8608
H 0.0207 -1.0759 1.5988
H 1.7584 -1.7599 -2.1293
N 1.9567 -0.0774 -1.0027
H 2.4597 -0.2763 -0.1421
N 1.8866 -0.2999 2.0338
H -2.2022 -0.9287 2.5301
N 1.0035 -2.1637 -2.6796
N 0.8287 -0.1456 -3.8343
H -0.8834 0.8163 0.4428
H 0.3090 2.6454 0.9835
C -1.0992 -1.5988 -3.6222
O -2.6522 0.4630 -1.6255
C 0.1162 -1.0532 -2.9582
H 1.7837 -2.3814 1.8437
C 0.0761 1.1007 -3.8151
H 1.6489 -1.8030 3.5224
H 3.2135 -1.7711 2.6869
N 0.5812 -0.1868 -0.6412
C 2.1404 -1.6396 2.5551
H 2.2417 1.6986 2.6177
N -2.0192 -1.9478 -4.2302
H -3.0023 1.6560 4.0290
C -2.9550 1.0538 1.8973
N 0.7828 2.0119 0.3512
H -2.5344 2.0089 1.6168
H 2.1982 0.5546 3.9600
H 0.2295 1.8894 -1.8959
C -3.2385 0.8448 3.3567
O 0.3426 -3.0721 -1.7975
C -0.3060 -0.0888 -1.7705
N -0.3448 1.2437 -2.4258
H -4.0921 0.2484 3.6378
C -1.7338 -0.4220 -1.2395
H -2.1384 1.1528 -2.1015
H 0.6997 1.9369 -4.1231
C -2.0859 0.1314 2.7111
H 0.9230 -0.5414 -4.7611
H 0.2363 -3.8570 -2.3407
C 0.1951 0.6831 0.4821
H 1.7550 1.9953 0.6310
H 2.1777 0.8794 -1.2758
S -0.4487 0.6111 3.2064
C 0.4686 -0.0977 1.7739
O -1.9781 -1.3590 -0.5350
H -0.8073 1.0584 -4.4623
H -3.6039 0.5972 1.1649
C 2.5048 0.6871 2.9155